## Conformers (computed, isolated molecules, atoms numbered as in the SMILES, hydrogens last, ±0.4 kJ/mol)

### CC(=O)NN1CCCCC1

conformer,shape,energy above the lowest (kJ/mol)
1,C1-C2-N4-N5 0°; C2-N4-N5-C6 -118°; N4 on N5 equatorial,0.00
2,C1-C2-N4-N5 177°; C2-N4-N5-C6 65°; N4 on N5 equatorial,2.87
3,C1-C2-N4-N5 -174°; C2-N4-N5-C6 -151°; N4 on N5 equatorial,10.15
4,C1-C2-N4-N5 2°; C2-N4-N5-C6 -62°; N4 on N5 equatorial,20.85
5,C1-C2-N4-N5 -2°; C2-N4-N5-C6 -119°,26.93

### C#CCNC(=O)[C@H](N)C(C)(C)C

conformer,shape,energy above the lowest (kJ/mol)
1,C2-C3-N4-C5 -98°; C3-N4-C5-O6 -10°; N4-C5-C7-N8 21°; C5-C7-N8-H18 -177°; C5-C7-C9-C10 -67°,0.00
2,C2-C3-N4-C5 -172°; C3-N4-C5-O6 3°; N4-C5-C7-N8 -5°; C5-C7-N8-H18 157°; C5-C7-C9-C10 -69°,4.07
3,C2-C3-N4-C5 -167°; C3-N4-C5-O6 4°; N4-C5-C7-N8 -1°; C5-C7-N8-H18 -87°; C5-C7-C9-C10 173°,4.13
4,C2-C3-N4-C5 98°; C3-N4-C5-O6 12°; N4-C5-C7-N8 -138°; C5-C7-N8-H18 -40°; C5-C7-C9-C10 -53°,4.44
5,C2-C3-N4-C5 -180°; C3-N4-C5-O6 6°; N4-C5-C7-N8 -136°; C5-C7-N8-H18 -43°; C5-C7-C9-C10 70°,4.73

### OC/C=C/[C@H](O)C1CC1

conformer,shape,energy above the lowest (kJ/mol)
1,H10-O1-C2-C3 54°; O1-C2-C3-C4 -119°; C3-C4-C5-O6 -124°; C4-C5-O6-H16 -164°; C4-C5-C7-C8 -89°,0.00
2,H10-O1-C2-C3 -56°; O1-C2-C3-C4 119°; C3-C4-C5-O6 -118°; C4-C5-O6-H16 52°; C4-C5-C7-C8 -86°,0.99
3,H10-O1-C2-C3 62°; O1-C2-C3-C4 2°; C3-C4-C5-O6 -120°; C4-C5-O6-H16 48°; C4-C5-C7-C8 153°,2.31
4,H10-O1-C2-C3 -56°; O1-C2-C3-C4 120°; C3-C4-C5-O6 9°; C4-C5-O6-H16 54°; C4-C5-C7-C8 -85°,3.08
5,H10-O1-C2-C3 57°; O1-C2-C3-C4 -120°; C3-C4-C5-O6 3°; C4-C5-O6-H16 -79°; C4-C5-C7-C8 46°,4.38

### OC/C=C\[C@H](O)C1CC1

conformer,shape,energy above the lowest (kJ/mol)
1,H10-O1-C2-C3 47°; O1-C2-C3-C4 52°; C3-C4-C5-O6 12°; C4-C5-O6-H16 -54°; C4-C5-C7-C8 96°; hydrogen bond O6-H···O1 1.84 Å,0.00
2,H10-O1-C2-C3 -69°; O1-C2-C3-C4 47°; C3-C4-C5-O6 21°; C4-C5-O6-H16 -175°; C4-C5-C7-C8 -87°; hydrogen bond O1-H···O6 1.88 Å,0.14
3,H10-O1-C2-C3 -48°; O1-C2-C3-C4 -73°; C3-C4-C5-O6 -126°; C4-C5-O6-H16 -164°; C4-C5-C7-C8 -92°,3.64
4,H10-O1-C2-C3 51°; O1-C2-C3-C4 -109°; C3-C4-C5-O6 -127°; C4-C5-O6-H16 52°; C4-C5-C7-C8 -159°,3.65
5,H10-O1-C2-C3 176°; O1-C2-C3-C4 65°; C3-C4-C5-O6 2°; C4-C5-O6-H16 -48°; C4-C5-C7-C8 89°; hydrogen bond O6-H···O1 1.87 Å,4.11

### C(=N/c1nc2c([nH]1)CCC2)/[C@H]1CCC[C@@H]2c3ccccc3[C@H]12

conformer,shape,energy above the lowest (kJ/mol)
1,C1-N2-C3-N4 -20°; N2-C1-C11-C12 148°,0.00
2,C1-N2-C3-N4 3°; N2-C1-C11-C12 158°,1.85
3,C1-N2-C3-N4 -3°; N2-C1-C11-C12 160°,1.99
4,C1-N2-C3-N4 7°; N2-C1-C11-C12 156°,2.10

### C(=N/c1nc2c([nH]1)CCC2)/[C@H]1CCC[C@@H]2c3ccccc3[C@@H]12

conformer,shape,energy above the lowest (kJ/mol)
1,C1-N2-C3-N4 -10°; N2-C1-C11-C12 168°,0.00
2,C1-N2-C3-N4 -14°; N2-C1-C11-C12 170°,0.36
3,C1-N2-C3-N4 -17°; N2-C1-C11-C12 89°,6.09